## Heats of reaction (calculated, isolated molecules, 298.15 K, machine-learned potential, ±3 kJ/mol)

{"reaction": "CC(=O)NCCCC(N)=O + O (water) → CC(=O)O (acetic acid) + NCCCC(N)=O", "type": "hydrolysis of the C(=O)-N bond", "reaction_enthalpy_kj_per_mol": 36, "delta_g_kj_per_mol": 29}
{"reaction": "CC(=O)NCCCC(N)=O + C (methane) → CCCCNC(C)=O + NC=O (formamide)", "type": "exchange of groups with methane", "reaction_enthalpy_kj_per_mol": 55, "delta_g_kj_per_mol": 41}